Bonds broken and formed, calculated (isolated molecules, 298.15 K, bond dissociation enthalpies in kcal/mol, machine-learned potential, ±0.6 kcal/mol)

CN=C(C[Si](C)(C)C)C(=O)OC + Cl (hydrogen chloride) -> C[Si](C)(C)CCl + CN=CC(=O)OC
Broken: C-C in CN=C(C[Si](C)(C)C)C(=O)OC 88.4, Cl-H in Cl (hydrogen chloride) 103.0
Formed: C-Cl in C[Si](C)(C)CCl 81.8, C-H in CN=CC(=O)OC 97.0
ΔH = 191.4 - 178.8 = 12.6 kcal/mol

CN=C(Cc1ccc(C#N)cc1)C1CCC1 + N (ammonia) -> N#Cc1ccc(N)cc1 + CN=C(C)C1CCC1
Broken: C-C in CN=C(Cc1ccc(C#N)cc1)C1CCC1 93.5, N-H in N (ammonia) 107.2
Formed: C-N in N#Cc1ccc(N)cc1 106.1, C-H in CN=C(C)C1CCC1 92.2
ΔH = 200.7 - 198.3 = 2.4 kcal/mol

CN=C(Cc1ccc(Cl)cc1)C1CCC1 + CCl (chloromethane) -> C (methane) + CN=C(Cc1ccc(Cl)cc1)C1(Cl)CCC1
Broken: H-C in CN=C(Cc1ccc(Cl)cc1)C1CCC1 87.2, C-Cl in CCl (chloromethane) 83.6
Formed: H-C in C (methane) 104.7, C-Cl in CN=C(Cc1ccc(Cl)cc1)C1(Cl)CCC1 74.1
ΔH = 170.8 - 178.8 = -8.0 kcal/mol